# Calculated proton affinities of NS(=O)(=O)Cc1ccc([N+](=O)[O-])cc1 (isolated molecules, 298.15 K, machine-learned potential, ±0.6 kcal/mol)

ion formed: atom, proton affinity (kcal/mol)
NS(=O)(=[OH+])Cc1ccc([N+](=O)[O-])cc1: O, 186.7